Electron affinities of radicals (calculated, isolated molecules, 298.15 K, ±1.8 kJ/mol):

{"radical": "[NH]C1CCN(N)C1", "anion": "[NH-]C1CCN(N)C1", "electron_affinity_kj_per_mol": 98}
{"radical": "[NH]N1CCC(N)C1", "anion": "[NH-]N1CCC(N)C1", "electron_affinity_kj_per_mol": 20}